# Conformers of N#CCC[C@@H](Br)N=O (computed, isolated molecules, atoms numbered as in the SMILES, hydrogens last, ±0.1 kcal/mol)

conformer	shape	energy above the lowest (kcal/mol)
1	C2-C3-C4-C5 59°; C3-C4-C5-Br6 66°; C4-C5-N7-O8 -7°	0.00
2	C2-C3-C4-C5 178°; C3-C4-C5-Br6 65°; C4-C5-N7-O8 124°	0.55
3	C2-C3-C4-C5 -60°; C3-C4-C5-Br6 174°; C4-C5-N7-O8 -10°	0.55
4	C2-C3-C4-C5 -179°; C3-C4-C5-Br6 -58°; C4-C5-N7-O8 128°	0.57
5	C2-C3-C4-C5 -82°; C3-C4-C5-Br6 -63°; C4-C5-N7-O8 122°	2.44